**Torsional energies, computed (isolated molecules, the rest relaxed at each angle, atoms numbered as in the SMILES, hydrogens last, from a machine-learned potential, ±0.4 kJ/mol)**

CC(=O)c1ccc(F)cc1:

C1-C2-C4-C5 angle (degrees): energy (kJ/mol)
- 0: 0
- 60: 16
- 120: 16
- 180: 0
- 240: 16
- 300: 16

[C-]#[N+]CCCl:

N2-C3-C4-Cl5 angle (degrees): energy (kJ/mol)
- 0: 29
- 60: 4
- 120: 17
- 180: 0
- 240: 17
- 300: 4

CC(C)(C)C(=O)C=O:

C2-C5-C7-O8 angle (degrees): energy (kJ/mol)
- 0: 0
- 60: 9
- 120: 20
- 180: 19
- 240: 20
- 300: 9

C#CCC(=O)C=O:

C3-C4-C6-O7 angle (degrees): energy (kJ/mol)
- 0: 0
- 60: 14
- 120: 27
- 180: 23
- 240: 27
- 300: 14

CB[N+](=O)[O-]:

C1-B2-N3-O4 angle (degrees): energy (kJ/mol)
- 0: 22
- 60: 3
- 120: 4
- 180: 22
- 240: 4
- 300: 3